Bond lengths and angles, calculated (gas phase, atoms numbered as in the SMILES, hydrogens last):

**COC(=O)[C@H](OC(=O)c1nnc(Br)s1)[C@@H](N)[C@H](C=O)C(F)F**

| bond | length (Å) |
| --- | --- |
| C1-O2 | 1.437 |
| O2-C3 | 1.327 |
| C3=O4 | 1.203 |
| C3-C5 | 1.521 |
| C5-O6 | 1.431 |
| O6-C7 | 1.332 |
| C7=O8 | 1.203 |
| C7-C9 | 1.482 |
| C9:N10 | 1.302 |
| N10:N11 | 1.365 |
| N11:C12 | 1.301 |
| C12-Br13 | 1.857 |
| C12:S14 | 1.716 |
| C5-C15 | 1.532 |
| C15-N16 | 1.448 |
| C15-C17 | 1.550 |
| C17-C18 | 1.514 |
| C18=O19 | 1.208 |
| C17-C20 | 1.513 |
| C20-F21 | 1.366 |
| C20-F22 | 1.356 |
| S14:C9 | 1.719 |
| C1-H23 | 1.086 |
| C1-H24 | 1.086 |
| C1-H25 | 1.083 |
| C5-H26 | 1.087 |
| C15-H27 | 1.093 |
| N16-H28 | 1.011 |
| N16-H29 | 1.010 |
| C17-H30 | 1.097 |
| C18-H31 | 1.100 |
| C20-H32 | 1.089 |

| angle | value (degrees) |
| --- | --- |
| C1-O2-C3 | 114.3 |
| O2-C3-O4 | 125.8 |
| O2-C3-C5 | 110.6 |
| O4-C3-C5 | 123.6 |
| C3-C5-O6 | 108.8 |
| C3-C5-C15 | 113.7 |
| O6-C5-C15 | 104.7 |
| C5-O6-C7 | 115.1 |
| O6-C7-O8 | 125.6 |
| O6-C7-C9 | 111.9 |
| O8-C7-C9 | 122.5 |
| C7-C9-N10 | 125.2 |
| C7-C9-S14 | 119.8 |
| N10-C9-S14 | 115.0 |

**COC(=O)[C@H](O[C@H](C)OC(=O)[C@]1(S)SSC[C@H]1F)c1conn1**

| bond | length (Å) |
| --- | --- |
| C1-O2 | 1.435 |
| O2-C3 | 1.334 |
| C3=O4 | 1.200 |
| C3-C5 | 1.528 |
| C5-O6 | 1.413 |
| O6-C7 | 1.388 |
| C7-C8 | 1.499 |
| C7-O9 | 1.459 |
| O9-C10 | 1.327 |
| C10=O11 | 1.207 |
| C10-C12 | 1.526 |
| C12-S13 | 1.810 |
| C12-S14 | 1.819 |
| S14-S15 | 2.061 |
| S15-C16 | 1.832 |
| C16-C17 | 1.527 |
| C17-F18 | 1.385 |
| C5-C19 | 1.485 |
| C19:C20 | 1.352 |
| C20:O21 | 1.328 |
| O21:N22 | 1.439 |
| N22:N23 | 1.250 |
| C17-C12 | 1.537 |
| N23:C19 | 1.379 |
| C1-H24 | 1.087 |
| C1-H25 | 1.086 |
| C1-H26 | 1.083 |
| C5-H27 | 1.093 |
| C7-H28 | 1.087 |
| C8-H29 | 1.087 |
| C8-H30 | 1.087 |
| C8-H31 | 1.088 |
| S13-H32 | 1.338 |
| C16-H33 | 1.087 |
| C16-H34 | 1.086 |
| C17-H35 | 1.088 |
| C20-H36 | 1.075 |

| angle | value (degrees) |
| --- | --- |
| C1-O2-C3 | 114.4 |
| O2-C3-O4 | 125.1 |
| O2-C3-C5 | 109.9 |
| O4-C3-C5 | 124.9 |
| C3-C5-O6 | 111.0 |
| C3-C5-C19 | 111.1 |
| O6-C5-C19 | 108.2 |
| C5-O6-C7 | 115.4 |
| O6-C7-C8 | 108.3 |
| O6-C7-O9 | 108.5 |
| C8-C7-O9 | 106.8 |
| C7-O9-C10 | 117.7 |
| O9-C10-O11 | 126.2 |
| O9-C10-C12 | 111.3 |

**COC(=O)[C@H](O[C@H](C)OC(=O)[C@@]1(S)SSC[C@H]1F)c1conn1**

| bond | length (Å) |
| --- | --- |
| C1-O2 | 1.435 |
| O2-C3 | 1.333 |
| C3=O4 | 1.200 |
| C3-C5 | 1.529 |
| C5-O6 | 1.413 |
| O6-C7 | 1.388 |
| C7-C8 | 1.498 |
| C7-O9 | 1.459 |
| O9-C10 | 1.330 |
| C10=O11 | 1.204 |
| C10-C12 | 1.521 |
| C12-S13 | 1.830 |
| C12-S14 | 1.807 |
| S14-S15 | 2.067 |
| S15-C16 | 1.829 |
| C16-C17 | 1.521 |
| C17-F18 | 1.385 |
| C5-C19 | 1.485 |
| C19:C20 | 1.352 |
| C20:O21 | 1.327 |
| O21:N22 | 1.439 |
| N22:N23 | 1.250 |
| C17-C12 | 1.530 |
| N23:C19 | 1.378 |
| C1-H24 | 1.086 |
| C1-H25 | 1.086 |
| C1-H26 | 1.083 |
| C5-H27 | 1.093 |
| C7-H28 | 1.087 |
| C8-H29 | 1.087 |
| C8-H30 | 1.087 |
| C8-H31 | 1.087 |
| S13-H32 | 1.342 |
| C16-H33 | 1.087 |
| C16-H34 | 1.087 |
| C17-H35 | 1.090 |
| C20-H36 | 1.075 |

| angle | value (degrees) |
| --- | --- |
| C1-O2-C3 | 114.4 |
| O2-C3-O4 | 125.3 |
| O2-C3-C5 | 110.1 |
| O4-C3-C5 | 124.6 |
| C3-C5-O6 | 110.7 |
| C3-C5-C19 | 111.6 |
| O6-C5-C19 | 108.3 |
| C5-O6-C7 | 114.7 |
| O6-C7-C8 | 108.6 |
| O6-C7-O9 | 107.7 |
| C8-C7-O9 | 107.3 |
| C7-O9-C10 | 118.0 |
| O9-C10-O11 | 126.5 |
| O9-C10-C12 | 111.4 |